## Electron affinities of radicals, computed (isolated molecules, 298.15 K, from a machine-learned potential, ±0.4 kcal/mol)

radical	anion	electron affinity (kcal/mol)
[NH]C1CCCCO1	[NH-]C1CCCCO1	28.0